# Geometry of OB(O)COc1ncc(COc2csnn2)nn1, C7H8BN5O4S (calculated, gas phase, Å, at the energy minimum)

26
OB(O)COc1ncc(COc2csnn2)nn1
O -2.0126 -3.8925 -0.4450
B -2.2122 -2.6148 -0.8773
O -1.4983 -2.1545 -1.9353
C -3.3607 -1.6817 -0.2983
O -3.0265 -0.2787 -0.3528
C -1.8700 0.0466 0.2011
N -1.5438 1.3451 0.1087
C -0.3733 1.6413 0.6282
C 0.4382 0.6588 1.2174
C 1.7838 0.9628 1.8121
O 2.4106 2.0764 1.1700
C 2.8425 1.8629 -0.0858
C 3.3665 2.8474 -0.8881
S 3.7770 2.1165 -2.3455
N 3.2576 0.6065 -1.8632
N 2.7930 0.6319 -0.6543
N 0.0287 -0.5932 1.2980
N -1.1609 -0.9113 0.7897
H -2.4919 -4.1101 0.3536
H -0.8131 -2.7702 -2.2043
H -4.2703 -1.7558 -0.8927
H -3.6079 -1.9429 0.7329
H -0.0534 2.6749 0.5859
H 2.4047 0.0718 1.7542
H 1.6887 1.2744 2.8495
H 3.5036 3.8886 -0.6587

Rotational constants (GHz): 0.712, 0.203, 0.183